Distorted molecules: calculated positions (Å) and forces (eV/Å, ±0.009); atoms in the order of the SMILES, hydrogens last

C=C[C@H](CF)S/C=C/N

Energy above the relaxed shape: 0.24 eV

atom  x (Å)  y (Å)  z (Å)  Fx (eV/Å)  Fy (eV/Å)  Fz (eV/Å)
C1    -0.54  2.70   0.55   0.01       0.07       -0.11
C2    -0.05  1.47   0.35   -0.33      -0.01      1.08
C3    0.02   0.47   1.50   2.44       -1.79      -5.04
C4    1.48   0.00   1.67   -0.69      0.32       0.62
F5    2.25   1.09   2.06   0.15       0.01       0.00
S6    -0.97  -1.04  1.08   -0.22      0.05       0.34
C7    -0.31  -1.61  -0.45  0.12       0.17       0.06
C8    -0.95  -1.35  -1.60  0.03       0.02       -0.02
N9    -0.52  -1.73  -2.86  -0.05      0.00       0.03
H10   -0.60  3.41   -0.26  -0.01      0.05       -0.01
H11   -0.89  3.01   1.52   0.00       0.00       -0.05
H12   0.30   1.18   -0.63  0.04       -0.19      0.15
H13   -0.36  0.83   2.36   -1.33      1.26       2.99
H14   1.93   -0.40  0.76   -0.27      0.08       -0.06
H15   1.52   -0.74  2.46   0.11       -0.04      0.00
H16   0.58   -2.23  -0.43  0.00       0.00       0.01
H17   -1.84  -0.74  -1.59  -0.02      0.02       0.00
H18   0.16   -2.47  -2.89  0.02       -0.02      0.01
H19   -1.24  -1.82  -3.55  0.00       0.00       0.00

CC(=O)CN(C=O)C[Si](C)(C)C

Energy above the relaxed shape: 9.57 eV

atom  x (Å)  y (Å)  z (Å)  Fx (eV/Å)  Fy (eV/Å)  Fz (eV/Å)
C1    3.74   0.36   -1.24  -8.72      -20.39     -10.45
C2    2.14   0.34   -0.82  2.85       -0.85      -3.95
O3    1.24   0.54   -1.61  0.07       0.28       -0.03
C4    1.87   -0.08  0.53   -4.88      -4.57      -1.76
N5    0.80   0.72   0.96   -1.99      -3.24      2.25
C6    1.17   1.93   1.20   -1.22      6.12       -3.60
O7    2.15   2.57   0.61   -2.18      -2.88      2.83
C8    -0.58  0.01   1.46   4.13       4.02       5.63
Si9   -1.88  -0.35  0.27   5.14       -0.48      -8.06
C10   -1.88  1.10   -1.21  -5.39      -0.07      6.35
C11   -3.28  -0.95  1.03   0.50       -6.73      -0.81
C12   -0.99  -1.84  -0.95  -7.42      -3.53      7.11
H13   3.93   1.03   -0.81  6.90       16.38      10.72
H14   3.81   0.24   -2.32  -0.06      1.39       -0.09
H15   4.02   -0.80  -1.05  0.12       3.01       0.87
H16   2.67   -0.18  1.09   3.85       0.50       3.15
H17   1.44   -1.22  0.58   1.01       2.42       -0.83
H18   0.19   2.50   1.38   1.55       0.17       0.99
H19   -0.14  -0.65  2.34   -1.39      0.54       -2.19
H20   -1.00  0.91   2.21   0.73       -1.94      -1.91
H21   -2.25  2.02   -0.37  0.44       -1.92      -2.54
H22   -2.78  0.80   -1.82  1.56       0.89       0.12
H23   -0.98  1.49   -1.48  2.32       0.21       -1.52
H24   -4.00  -1.30  0.30   -0.28      0.12       0.32
H25   -2.83  -1.90  1.63   -1.35      2.16       -1.13
H26   -3.55  -0.24  1.63   -2.59      3.66       3.92
H27   -0.38  -1.44  -1.54  5.92       3.13       -4.35
H28   -0.73  -2.70  -0.24  0.48       1.31       -1.25
H29   -1.76  -2.30  -1.59  -0.10      0.27       0.21

C=C(CC#N)CO/C=C\c1ccccc1

Energy above the relaxed shape: 2.35 eV

atom  x (Å)  y (Å)  z (Å)  Fx (eV/Å)  Fy (eV/Å)  Fz (eV/Å)
C1    2.50   2.71   1.04   3.18       4.31       -1.61
C2    1.69   1.76   1.24   -4.63      -3.03      0.92
C3    0.16   1.93   1.06   0.40       -2.20      2.37
C4    -0.57  1.57   2.36   -2.48      -1.99      2.70
N5    -1.23  1.16   3.30   3.23       2.06       -4.30
C6    2.11   0.43   1.72   -1.63      -2.41      0.26
O7    1.38   -0.68  0.96   2.83       2.34       -0.62
C8    1.84   -0.62  -0.40  -5.68      -1.44      3.82
C9    0.94   -0.96  -1.30  -0.11      -1.03      -4.70
C10   -0.51  -1.32  -1.34  3.31       1.44       5.40
C11   -1.12  -1.31  -2.49  -4.46      -1.06      -4.61
C12   -2.54  -1.54  -2.59  0.75       -0.45      5.83
C13   -3.23  -1.74  -1.28  0.13       0.60       -5.06
C14   -2.51  -1.64  -0.14  -2.81      -0.21      2.58
C15   -1.22  -1.42  -0.09  4.05       0.52       0.90
H16   2.13   3.69   0.67   0.46       -0.71      0.46
H17   3.58   2.57   1.10   -0.47      0.15       0.10
H18   -0.16  2.89   0.84   -0.14      2.26       -0.53
H19   -0.23  1.29   0.28   0.02       -0.42      -0.05
H20   3.16   0.31   1.60   0.81       -0.26      -0.13
H21   1.83   0.16   2.76   0.10       0.67       -0.63
H22   2.79   -0.47  -0.60  4.40       0.89       -0.58
H23   1.40   -1.04  -2.36  -0.66      0.28       1.66
H24   -0.65  -1.25  -3.47  0.65       0.28       0.23
H25   -3.11  -1.65  -3.43  -0.68      0.04       -1.95
H26   -4.31  -1.87  -1.30  0.34       -0.09      0.12
H27   -3.05  -1.67  0.81   0.03       -0.17      -0.24
H28   -0.68  -1.29  0.93   -0.94      -0.36      -2.35